Computed reaction enthalpies from bond strengths (isolated molecules, 298.15 K, bond dissociation enthalpies in kJ/mol, machine-learned potential, ±2 kJ/mol):

CC(C)(C)c1ccc(Br)s1 + F -> Fc1ccc(Br)s1 + CC(C)C: ΔH 89 kJ/mol
  broken: C-C in CC(C)(C)c1ccc(Br)s1 440, F-H in F 570
  formed: C-F in Fc1ccc(Br)s1 516, C-H in CC(C)C 405